Conformers of C(=C/[C@@]12CCCC[C@@H]1CCCOC2)/c1ccncn1 (calculated, gas phase, atoms numbered as in the SMILES, hydrogens last, ±0.4 kJ/mol)

conformer	shape	ΔE (kJ/mol)
1	C1-C2-C3-C4 -173°; C2-C1-C14-C15 160°; C2 on C3 axial; C13 on C3 equatorial; C9 on C8 axial	0.0
2	C1-C2-C3-C4 -175°; C2-C1-C14-C15 163°; C2 on C3 axial; C13 on C3 equatorial; C9 on C8 axial	0.0
3	C1-C2-C3-C4 43°; C2-C1-C14-C15 -148°; C2 on C3 axial; C13 on C3 equatorial; C9 on C8 axial	5.5
4	C1-C2-C3-C4 38°; C2-C1-C14-C15 -129°; C2 on C3 axial; C13 on C3 equatorial; C9 on C8 axial	5.9
5	C1-C2-C3-C4 160°; C2-C1-C14-C15 84°; C2 on C3 axial; C13 on C3 equatorial; C9 on C8 axial	13.5